Geometry, computed (isolated molecules, Å, at the energy minimum)

**NC/C=C\c1cccc(F)c1, C9H10FN**

21
NC/C=C\c1cccc(F)c1 C9H10FN
N -2.2079 1.4631 -1.2735
C -2.3177 0.6139 -0.0786
C -1.5168 1.1736 1.0590
C -0.2424 0.8840 1.3551
C 0.6650 -0.0091 0.6194
C 1.6169 -0.7447 1.3341
C 2.4904 -1.6026 0.6797
C 2.4449 -1.7325 -0.7045
C 1.5122 -0.9809 -1.3953
F 1.4735 -1.0821 -2.7360
C 0.6245 -0.1227 -0.7744
H -2.4589 2.4166 -1.0458
H -2.8626 1.1509 -1.9794
H -3.3517 0.4932 0.2593
H -1.9430 -0.3762 -0.3397
H -2.0354 1.8606 1.7179
H 0.1761 1.3240 2.2536
H 1.6624 -0.6461 2.4102
H 3.2148 -2.1708 1.2453
H 3.1170 -2.3838 -1.2427
H -0.0612 0.4715 -1.3638

Rotational constants (GHz): 1.734, 0.782, 0.559

**NC/C=C\c1cccc(O)c1, C9H11NO**

22
NC/C=C\c1cccc(O)c1 C9H11NO
N 1.8613 1.1368 -1.9505
C 0.9877 -0.0159 -2.2269
C -0.4577 0.3818 -2.2180
C -1.2912 0.3419 -1.1686
C -0.9720 -0.0518 0.2113
C -1.9416 -0.7072 0.9751
C -1.6599 -1.0954 2.2790
C -0.4228 -0.8244 2.8485
C 0.5334 -0.1518 2.0961
O 1.7296 0.1184 2.6960
C 0.2680 0.2362 0.7889
H 2.8174 0.9107 -2.1945
H 1.5918 1.9181 -2.5344
H 1.1683 -0.7654 -1.4560
H 1.2066 -0.4797 -3.1935
H -0.8692 0.7066 -3.1669
H -2.3297 0.6000 -1.3454
H -2.9088 -0.9203 0.5408
H -2.4114 -1.6102 2.8609
H -0.1916 -1.1107 3.8640
H 2.2840 0.5906 2.0708
H 1.0077 0.7919 0.2234

Rotational constants (GHz): 1.755, 0.791, 0.566

**NC/C=C\c1cccc([N+](=O)[O-])c1, C9H10N2O2**

23
NC/C=C\c1cccc([N+](=O)[O-])c1 C9H10N2O2
N -2.8609 1.4285 -1.1260
C -1.9987 1.9621 -0.0606
C -0.6503 2.3363 -0.5988
C 0.4355 1.5529 -0.6480
C 0.5360 0.1495 -0.2203
C -0.5174 -0.7610 -0.3701
C -0.3795 -2.0797 0.0496
C 0.8076 -2.5245 0.6155
C 1.8476 -1.6162 0.7371
N 3.1193 -2.0724 1.3150
O 4.0307 -1.2622 1.3942
O 3.1893 -3.2363 1.6809
C 1.7405 -0.2994 0.3261
H -2.8702 2.0660 -1.9121
H -3.8159 1.3632 -0.7969
H -1.8922 1.1897 0.7016
H -2.4274 2.8434 0.4260
H -0.5455 3.3512 -0.9649
H 1.3578 1.9922 -1.0106
H -1.4338 -0.4335 -0.8434
H -1.2008 -2.7700 -0.0774
H 0.9431 -3.5425 0.9433
H 2.5854 0.3628 0.4398

Rotational constants (GHz): 2.084, 0.393, 0.340